Proton affinities (computed, isolated molecules, 298.15 K, machine-learned potential, ±0.6 kcal/mol)

O=C(O)c1cccc(C(=O)CO)c1:

| ion formed | atom | proton affinity (kcal/mol) |
| --- | --- | --- |
| O=C(O)c1cccc(C(=[OH+])CO)c1 | O | 195.0 |
| O=C(CO)c1cccc(C(O)=[OH+])c1 | O | 192.5 |

CS(=O)(=O)OCC(=O)OCC1CC1:

| ion formed | atom | proton affinity (kcal/mol) |
| --- | --- | --- |
| CS(=O)(=O)OCC(=[OH+])OCC1CC1 | O | 206.1 |
| CS(=O)(=O)OCC(=O)[OH+]CC1CC1 | O | 193.3 |

CC(C)n1ncc(O)c1OC(=O)n1cnc(O)n1:

| ion formed | atom | proton affinity (kcal/mol) |
| --- | --- | --- |
| CC(C)n1[nH+]cc(O)c1OC(=O)n1cnc(O)n1 | N | 221.9 |
| CC(C)n1ncc(O)c1OC(=O)n1c[nH+]c(O)n1 | N | 207.6 |
| CC(C)n1ncc(O)c1OC(=O)n1cnc(O)[nH+]1 | N | 204.8 |
| CC(C)n1ncc(O)c1OC(=[OH+])n1cnc(O)n1 | O | 195.9 |
| CC(C)n1ncc(O)c1[OH+]C(=O)n1cnc(O)n1 | O | 174.8 |
| CC(C)n1ncc(O)c1OC(=O)n1cnc([OH2+])n1 | O | 161.9 |

CS(=O)(=O)C1CCCC(F)N1:

| ion formed | atom | proton affinity (kcal/mol) |
| --- | --- | --- |
| CS(=O)(=O)C1CCCC(F)[NH2+]1 | N | 208.8 |
| CS(=O)(=[OH+])C1CCCC(F)N1 | O | 197.9 |